Bond strengths of C#CC1CCOC1=O, computed (isolated molecules, 298.15 K, ±0.5 kcal/mol):

bond: radicals formed; bond dissociation enthalpy (kcal/mol)
C-C: [C]#C + O=C1[CH]CCO1; 117.0
C-H: [C]#CC1CCOC1=O + hydrogen atom, [H]; 133.7
C-H: C#C[C]1CCOC1=O + hydrogen atom, [H]; 83.8
C-H: C#CC1[CH]COC1=O + hydrogen atom, [H]; 100.5
C-H: C#CC1C[CH]OC1=O + hydrogen atom, [H]; 97.4